# Conformers (calculated, gas phase, atoms numbered as in the SMILES, hydrogens last, ±0.1 kcal/mol)

## C[C@@H]1[C@@H]2CCC[C@H]2C[C@@H]1O[C@@H]1CC[C@H]2COCN[C@@H]21

{"conformer": "1", "shape": "C8-C9-O10-C11 164°; C9-O10-C11-C12 -84°; C13 on C14 equatorial; C11 on C19 equatorial", "relative_energy_kcal_per_mol": 0.00}
{"conformer": "2", "shape": "C8-C9-O10-C11 83°; C9-O10-C11-C12 -152°; C13 on C14 equatorial; C11 on C19 equatorial", "relative_energy_kcal_per_mol": 1.04}

## C[C@@H]1[C@H]2CCC[C@@H]2C[C@@H]1O[C@@H]1CC[C@@H]2COCN[C@H]21

{"conformer": "1", "shape": "C8-C9-O10-C11 74°; C9-O10-C11-C12 -166°; C13 on C14 equatorial; C11 on C19 equatorial", "relative_energy_kcal_per_mol": 0.00}
{"conformer": "2", "shape": "C8-C9-O10-C11 77°; C9-O10-C11-C12 -90°; C13 on C14 equatorial; C11 on C19 equatorial", "relative_energy_kcal_per_mol": 2.35}
{"conformer": "3", "shape": "C8-C9-O10-C11 71°; C9-O10-C11-C12 -95°; C13 on C14 equatorial; C11 on C19 equatorial", "relative_energy_kcal_per_mol": 2.49}
{"conformer": "4", "shape": "C8-C9-O10-C11 66°; C9-O10-C11-C12 -178°; C13 on C14 equatorial; C11 on C19 equatorial", "relative_energy_kcal_per_mol": 3.29}
{"conformer": "5", "shape": "C8-C9-O10-C11 100°; C9-O10-C11-C12 66°; C13 on C14 equatorial; C11 on C19 equatorial", "relative_energy_kcal_per_mol": 4.08}

## NCOB(O)[C@@]1(C#C/C=N/OCOc2c[nH]cn2)CC[C@H](Cl)NC1

{"conformer": "1", "shape": "H25-N1-C2-O3 -60°; N1-C2-O3-B4 179°; C2-O3-B4-O5 -1°; O3-B4-O5-H29 -179°; O3-B4-C6-C7 174°; B4 on C6 equatorial; C7 on C6 axial; Cl22 on C21 equatorial", "relative_energy_kcal_per_mol": 0.00}
{"conformer": "2", "shape": "H25-N1-C2-O3 -64°; N1-C2-O3-B4 94°; C2-O3-B4-O5 -179°; O3-B4-O5-H29 0°; O3-B4-C6-C7 -41°; B4 on C6 equatorial; C7 on C6 axial; Cl22 on C21 equatorial", "relative_energy_kcal_per_mol": 0.65}
{"conformer": "3", "shape": "H25-N1-C2-O3 -59°; N1-C2-O3-B4 -151°; C2-O3-B4-O5 0°; O3-B4-O5-H29 179°; O3-B4-C6-C7 -179°; B4 on C6 equatorial; C7 on C6 axial; Cl22 on C21 equatorial", "relative_energy_kcal_per_mol": 1.16}
{"conformer": "4", "shape": "H25-N1-C2-O3 131°; N1-C2-O3-B4 -171°; C2-O3-B4-O5 0°; O3-B4-O5-H29 173°; O3-B4-C6-C7 -121°; B4 on C6 axial; C7 on C6 equatorial; Cl22 on C21 axial", "relative_energy_kcal_per_mol": 9.29}

## COCCC(OC)(OC)C(N)=O

{"conformer": "1", "shape": "C1-O2-C3-C4 179°; O2-C3-C4-C5 78°; C3-C4-C5-O6 -58°; C4-C5-O6-C7 -59°; C4-C5-O8-C9 -172°", "relative_energy_kcal_per_mol": 0.00}
{"conformer": "2", "shape": "C1-O2-C3-C4 -178°; O2-C3-C4-C5 -177°; C3-C4-C5-O6 177°; C4-C5-O6-C7 172°; C4-C5-O8-C9 59°", "relative_energy_kcal_per_mol": 0.41}
{"conformer": "3", "shape": "C1-O2-C3-C4 -73°; O2-C3-C4-C5 -174°; C3-C4-C5-O6 177°; C4-C5-O6-C7 172°; C4-C5-O8-C9 59°", "relative_energy_kcal_per_mol": 1.07}
{"conformer": "4", "shape": "C1-O2-C3-C4 -81°; O2-C3-C4-C5 -82°; C3-C4-C5-O6 55°; C4-C5-O6-C7 60°; C4-C5-O8-C9 171°", "relative_energy_kcal_per_mol": 1.66}
{"conformer": "5", "shape": "C1-O2-C3-C4 176°; O2-C3-C4-C5 172°; C3-C4-C5-O6 28°; C4-C5-O6-C7 172°; C4-C5-O8-C9 59°", "relative_energy_kcal_per_mol": 2.92}